Calculated enthalpies of homolysis (isolated molecules, 298.15 K, from a machine-learned potential, ±0.4 kcal/mol)

C=CC=C=CCCO

bond: radicals formed | enthalpy of homolysis (kcal/mol)
C-H: [CH]=CC=C=CCCO + [H] | 112.0
O-H: C=CC=C=CCC[O] + [H] | 106.3
C-H: C=[C]C=C=CCCO + [H] | 104.7
C-H: C=CC=C=CC[CH]O + [H] | 96.1
C-O: [CH2]CC=C=CC=C + [OH] | 95.3
C-C: [CH]=C + [CH]=C=CCCO | 93.5
C-H: C=CC=C=C[CH]CO + [H] | 88.5
C-H: C=C[C]=C=CCCO + [H] | 86.3
C-H: C=CC=C=[C]CCO + [H] | 81.2
C-C: [CH2]C=C=CC=C + [CH2]O | 75.2
C-C: [CH]=C=CC=C + [CH2]CO | 74.1

C=CC=C=CCCl

C-H: [CH]=CC=C=CCCl + [H] | 112.1
C-H: C=[C]C=C=CCCl + [H] | 110.2
C-C: [CH]=C + [CH]=C=CCCl | 93.8
C-H: C=CC=C=C[CH]Cl + [H] | 86.8
C-H: C=C[C]=C=CCCl + [H] | 85.9
C-H: C=CC=C=[C]CCl + [H] | 83.7
C-Cl: [CH2]C=C=CC=C + [Cl] | 71.3
C-C: [CH]=C=CC=C + [CH2]Cl | 70.8